# Reaction enthalpies from bond strengths (calculated, isolated molecules, 298.15 K, bond dissociation enthalpies in kJ/mol, from a machine-learned potential, ±1.9 kJ/mol)

Oc1nccs1 + chlorine (ClCl) → Oc1nc(Cl)cs1 + hydrogen chloride (Cl): ΔH -115 kJ/mol
  broken: C-H in Oc1nccs1 480, Cl-Cl in chlorine (ClCl) 242
  formed: C-Cl in Oc1nc(Cl)cs1 406, H-Cl in hydrogen chloride (Cl) 431